# Geometry and vibrations (computed, gas phase, Å, at the energy minimum)

## Cl[C@H]1C[C@H]2CCOC[C@@H]21, C7H11ClO

Frequencies (harmonic, cm-1): 114, 159, 215, 285, 334, 366, 408, 452, 488, 522, 611, 769, 816, 850, 906, 929, 950, 962, 998, 1020, 1057, 1110, 1133, 1152, 1165, 1177, 1199, 1230, 1240, 1268, 1269, 1286, 1313, 1314, 1345, 1362, 1400, 1423, 1439, 1490, 1499, 1502, 1511, 2983, 2992, 3005, 3042, 3049, 3076, 3096, 3111, 3114, 3117, 3147
Zero-point energy: 453 kJ/mol
Entropy at 298.15 K (vibrations below 60 cm^-1 counted as 60): 366.0 J/(mol K)
Rotational constants (GHz): 2.995, 0.851, 0.708

20
Cl[C@H]1C[C@H]2CCOC[C@@H]21
Cl -0.061 3.541 0.308
C -0.206 1.942 -0.452
C 1.064 1.303 -1.070
C 0.427 -0.043 -0.658
C 1.014 -1.324 -0.120
C -0.186 -2.060 0.497
O -0.900 -1.302 1.469
C -1.461 -0.081 0.984
C -0.298 0.714 0.454
H -1.017 2.003 -1.173
H 1.933 1.547 -0.461
H 1.269 1.493 -2.120
H -0.312 -0.300 -1.425
H 1.466 -1.958 -0.885
H 1.763 -1.119 0.647
H -0.872 -2.350 -0.310
H 0.129 -2.961 1.017
H -2.194 -0.285 0.194
H -1.967 0.371 1.833
H 0.411 0.867 1.272

## Cl[C@H]1C[C@@H]2CCOC[C@H]21, C7H11ClO

Frequencies (harmonic, cm-1): 116, 145, 237, 288, 330, 358, 397, 462, 521, 558, 673, 719, 794, 845, 905, 910, 952, 966, 997, 1006, 1044, 1097, 1128, 1153, 1169, 1181, 1202, 1223, 1251, 1264, 1273, 1289, 1302, 1318, 1343, 1360, 1397, 1419, 1432, 1485, 1490, 1502, 1513, 2988, 3014, 3024, 3035, 3041, 3067, 3092, 3113, 3114, 3136, 3141
Zero-point energy: 453 kJ/mol
Entropy at 298.15 K (vibrations below 60 cm^-1 counted as 60): 364.7 J/(mol K)
Rotational constants (GHz): 2.624, 0.985, 0.828

20
Cl[C@H]1C[C@@H]2CCOC[C@H]21
Cl -0.328 3.034 -0.418
C 0.885 1.736 -0.613
C 1.398 1.213 0.759
C 0.237 0.194 0.706
C 0.133 -1.258 1.094
C -1.130 -1.749 0.368
O -1.124 -1.518 -1.038
C -1.019 -0.146 -1.425
C 0.265 0.342 -0.812
H 1.602 2.096 -1.343
H 2.372 0.739 0.628
H 1.433 1.925 1.578
H -0.654 0.715 1.069
H 1.005 -1.820 0.754
H 0.012 -1.423 2.167
H -1.253 -2.824 0.476
H -2.003 -1.255 0.812
H -1.874 0.429 -1.052
H -1.035 -0.144 -2.513
H 1.076 -0.285 -1.197

## Cl[C@H]1C[C@@H]2CCOC[C@@H]21, C7H11ClO

Frequencies (harmonic, cm-1): 100, 150, 186, 290, 303, 379, 407, 441, 513, 572, 696, 778, 808, 840, 883, 911, 956, 972, 984, 1032, 1054, 1064, 1092, 1142, 1168, 1183, 1199, 1230, 1252, 1260, 1265, 1293, 1316, 1331, 1348, 1382, 1392, 1394, 1421, 1489, 1494, 1497, 1509, 2981, 2986, 3040, 3071, 3074, 3082, 3096, 3097, 3111, 3121, 3140
Zero-point energy: 453 kJ/mol
Entropy at 298.15 K (vibrations below 60 cm^-1 counted as 60): 367.6 J/(mol K)
Rotational constants (GHz): 2.692, 0.960, 0.795

20
Cl[C@H]1C[C@@H]2CCOC[C@@H]21
Cl -2.746 1.880 0.682
C -1.559 0.615 0.297
C -1.610 -0.037 -1.091
C -0.064 -0.097 -1.036
C 0.476 -1.389 -0.422
C 1.614 -1.099 0.539
O 1.172 -0.257 1.590
C 0.907 1.050 1.117
C -0.120 1.055 0.009
H -1.605 -0.112 1.103
H -1.956 0.682 -1.831
H -2.158 -0.971 -1.191
H 0.460 0.142 -1.960
H 0.803 -2.076 -1.204
H -0.310 -1.896 0.143
H 2.454 -0.624 0.015
H 1.976 -2.011 1.010
H 1.840 1.500 0.754
H 0.559 1.626 1.973
H -0.136 2.020 -0.497

## CC(C)(C)[C@H](Cc1cccs1)c1nnsc1NN, C12H18N4S2

Frequencies (harmonic, cm-1): 36, 58, 60, 64, 90, 101, 116, 135, 164, 202, 226, 229, 253, 262, 268, 279, 301, 308, 326, 367, 393, 406, 463, 478, 500, 528, 544, 579, 588, 612, 649, 696, 710, 715, 723, 753, 762, 798, 832, 843, 870, 914, 924, 938, 950, 955, 965, 972, 1021, 1049, 1053, 1066, 1088, 1095, 1133, 1148, 1207, 1212, 1250, 1267, 1275, 1287, 1310, 1318, 1327, 1356, 1384, 1392, 1401, 1403, 1418, 1431, 1471, 1474, 1483, 1488, 1496, 1499, 1512, 1517, 1529, 1564, 1571, 1682, 3004, 3023, 3026, 3032, 3056, 3094, 3096, 3099, 3105, 3111, 3126, 3139, 3198, 3220, 3250, 3463, 3497, 3583
Zero-point energy: 773 kJ/mol
Entropy at 298.15 K (vibrations below 60 cm^-1 counted as 60): 579.3 J/(mol K)
Rotational constants (GHz): 0.450, 0.334, 0.245

36
CC(C)(C)[C@H](Cc1cccs1)c1nnsc1NN
C 0.434 2.564 1.621
C -0.780 1.807 1.080
C -1.484 2.710 0.064
C -1.745 1.504 2.226
C -0.299 0.526 0.347
C -1.449 -0.426 -0.053
C -0.994 -1.437 -1.062
C -0.792 -1.245 -2.406
C -0.245 -2.384 -3.059
C -0.041 -3.427 -2.197
S -0.514 -3.021 -0.603
C 0.763 -0.259 1.067
N 0.675 -0.538 2.398
N 1.639 -1.248 2.874
S 2.746 -1.663 1.666
C 1.873 -0.827 0.475
N 2.257 -0.753 -0.851
N 3.253 -1.705 -1.194
H 0.124 3.538 2.001
H 0.912 2.019 2.432
H 1.174 2.728 0.834
H -1.816 3.627 0.552
H -2.364 2.235 -0.371
H -0.808 2.987 -0.748
H -2.667 1.048 1.862
H -2.016 2.435 2.725
H -1.290 0.838 2.956
H 0.160 0.879 -0.584
H -2.273 0.143 -0.484
H -1.826 -0.924 0.840
H -1.034 -0.317 -2.906
H -0.031 -2.433 -4.116
H 0.330 -4.413 -2.421
H 1.462 -0.749 -1.479
H 3.850 -1.289 -1.894
H 2.817 -2.531 -1.591

## O=C=C(CB(O)O)C(=O)O, C4H5BO5

Frequencies (harmonic, cm-1): 53, 62, 98, 146, 180, 209, 267, 324, 443, 458, 531, 534, 562, 585, 640, 681, 746, 780, 786, 814, 849, 1041, 1101, 1128, 1163, 1241, 1247, 1368, 1406, 1428, 1457, 1460, 1755, 2195, 3036, 3108, 3701, 3786, 3847
Zero-point energy: 270 kJ/mol
Entropy at 298.15 K (vibrations below 60 cm^-1 counted as 60): 414.5 J/(mol K)
Rotational constants (GHz): 1.831, 0.982, 0.685

15
O=C=C(CB(O)O)C(=O)O
O -1.414 2.025 -2.195
C -1.099 1.197 -1.456
C -0.724 0.270 -0.581
C -0.433 0.630 0.864
B 1.074 0.382 1.304
O 1.742 1.429 1.864
O 1.705 -0.809 1.163
C -0.637 -1.094 -1.062
O -0.257 -2.034 -0.393
O -1.027 -1.240 -2.343
H -0.690 1.674 1.036
H -1.099 0.034 1.495
H 2.636 1.180 2.113
H 1.131 -1.471 0.752
H -0.908 -2.172 -2.562

## CCc1ccc(OC)c(N)c1, C9H13NO

Frequencies (harmonic, cm-1): 37, 74, 117, 182, 203, 237, 253, 282, 304, 334, 368, 417, 454, 488, 514, 583, 623, 660, 715, 747, 774, 791, 811, 875, 926, 941, 1006, 1065, 1091, 1094, 1119, 1171, 1185, 1191, 1218, 1263, 1283, 1315, 1325, 1360, 1386, 1412, 1480, 1481, 1495, 1503, 1505, 1514, 1519, 1562, 1632, 1656, 1670, 3021, 3036, 3038, 3080, 3088, 3114, 3118, 3152, 3156, 3180, 3215, 3567, 3675
Zero-point energy: 542 kJ/mol
Entropy at 298.15 K (vibrations below 60 cm^-1 counted as 60): 430.2 J/(mol K)
Rotational constants (GHz): 2.261, 0.667, 0.542

24
CCc1ccc(OC)c(N)c1
C -0.449 1.812 3.028
C -1.125 1.948 1.665
C -0.626 0.933 0.674
C -1.382 -0.178 0.334
C -0.890 -1.131 -0.563
C 0.366 -0.972 -1.121
O 0.943 -1.826 -2.020
C 0.185 -2.957 -2.393
C 1.153 0.145 -0.788
N 2.436 0.250 -1.320
C 0.642 1.077 0.103
H -0.821 2.560 3.728
H 0.630 1.937 2.938
H -0.633 0.825 3.450
H -0.954 2.953 1.275
H -2.204 1.835 1.780
H -2.368 -0.311 0.760
H -1.500 -1.985 -0.818
H -0.756 -2.664 -2.862
H 0.791 -3.505 -3.107
H -0.023 -3.592 -1.530
H 2.565 -0.286 -2.163
H 2.769 1.194 -1.410
H 1.252 1.936 0.361